# Calculated electron affinities of radicals (isolated molecules, 298.15 K, from a machine-learned potential, ±0.5 kcal/mol)

radical            anion               electron affinity (kcal/mol)
C[N]C(=O)CC(F)F    C[N-]C(=O)CC(F)F    70.1
CNC(=O)[CH]C(F)F   CNC(=O)[CH-]C(F)F   52.6
C[N]C(=O)CC1CC1    C[N-]C(=O)CC1CC1    61.0
CNC(=O)[CH]C1CC1   CNC(=O)[CH-]C1CC1   29.7
C[N]C(=O)CC1CCC1   C[N-]C(=O)CC1CCC1   61.0
CNC(=O)[CH]C1CCC1  CNC(=O)[CH-]C1CCC1  33.5
C[N]C(=O)CCCl      C[N-]C(=O)CCCl      67.8
C[N]C(=O)CCN       C[N-]C(=O)CCN       63.8
CNC(=O)[CH]CN      CNC(=O)[CH-]CN      36.2
C[N]C(=O)CCO       C[N-]C(=O)CCO       69.7
CNC(=O)[CH]CO      CNC(=O)[CH-]CO      40.4